**Proton affinities, computed (isolated molecules, 298.15 K, ±2 kJ/mol)**

CC(=O)NN1C=CCC1:

ion formed	atom	proton affinity (kJ/mol)
CC(=O)N[NH+]1C=CCC1	N	919
CC(=[OH+])NN1C=CCC1	O	918

CC(=O)CC(O)C#N:

ion formed	atom	proton affinity (kJ/mol)
CC(=[OH+])CC(O)C#N	O	817
CC(=O)CC(O)C#[NH+]	N	800

C=CC(OCC=CC(F)F)C(N)=O:

ion formed	atom	proton affinity (kJ/mol)
C=CC(OCC=CC(F)F)C(N)=[OH+]	O	887

CSc1cccc2ccc(N)cc12:

ion formed	atom	proton affinity (kJ/mol)
CSc1cccc2ccc([NH3+])cc12	N	896
C[SH+]c1cccc2ccc(N)cc12	S	871

CC(=O)C1CCN(S)C(=O)C1:

ion formed	atom	proton affinity (kJ/mol)
CC(=O)C1CCN(S)C(=[OH+])C1	O	926
CC(=[OH+])C1CCN(S)C(=O)C1	O	851

CSCC(=O)Br:

ion formed	atom	proton affinity (kJ/mol)
C[SH+]CC(=O)Br	S	802
CSCC(=[OH+])Br	O	769

c1ccc(CC2CCNC2)cc1:

ion formed	atom	proton affinity (kJ/mol)
c1ccc(CC2CC[NH2+]C2)cc1	N	983

C#CCC(O)CS(C)(=O)=O:

ion formed	atom	proton affinity (kJ/mol)
C#CCC(O)CS(C)(=O)=[OH+]	O	843

C=C(C)C=CC1CC1C#N:

ion formed	atom	proton affinity (kJ/mol)
C=C(C)C=CC1CC1C#[NH+]	N	823

C=CCC(CC=O)C1CCC1:

ion formed	atom	proton affinity (kJ/mol)
C=CCC(CC=[OH+])C1CCC1	O	831

CC(CS)CCN:

ion formed	atom	proton affinity (kJ/mol)
CC(CS)CC[NH3+]	N	948
CC(C[SH2+])CCN	S	845